**Vibrations of O=C(O)[C@@H]1C[C@@H]2CCN[C@H]2C1, C8H13NO2 (computed, isolated molecules, harmonic)**

Vibrational wavenumbers, cm⁻¹: 39, 44, 83, 151, 239, 280, 324, 354, 415, 524, 590, 596, 607, 637, 649, 755, 803, 814, 845, 876, 925, 943, 954, 987, 1012, 1036, 1039, 1095, 1137, 1145, 1159, 1169, 1176, 1191, 1238, 1243, 1272, 1280, 1301, 1308, 1315, 1322, 1340, 1381, 1406, 1415, 1425, 1438, 1495, 1502, 1506, 1532, 1811, 2926, 3016, 3033, 3048, 3053, 3067, 3077, 3090, 3116, 3124, 3133, 3550, 3772
Zero-point energy: 5.712 eV
Entropy at 298.15 K (vibrations below 60 cm^-1 counted as 60): 411.6 J/(mol K)
Rotational constants (GHz): 2.660, 0.665, 0.597